Calculated vibrations of C[S@@](=O)/C(=C/c1ccc([N+](=O)[O-])cc1)C1CC1, C12H13NO3S (isolated molecules, harmonic):

Harmonic vibrations (cm^-1): 25, 42, 52, 66, 78, 101, 130, 152, 187, 197, 226, 234, 274, 325, 349, 377, 384, 407, 421, 464, 510, 529, 602, 639, 664, 689, 700, 735, 771, 798, 814, 841, 849, 868, 871, 892, 938, 947, 952, 976, 988, 997, 1018, 1034, 1062, 1090, 1119, 1124, 1131, 1133, 1137, 1201, 1205, 1222, 1239, 1318, 1326, 1339, 1348, 1384, 1414, 1443, 1458, 1471, 1474, 1512, 1534, 1581, 1645, 1648, 1685, 3045, 3135, 3138, 3148, 3154, 3155, 3159, 3192, 3220, 3235, 3236, 3236, 3249
Zero-point energy: 6.302 eV
Entropy at 298.15 K (vibrations below 60 cm^-1 counted as 60): 543.5 J/(mol K)
Rotational constants (GHz): 1.023, 0.186, 0.168